Geometry, calculated (isolated molecules, Å, at the energy minimum)

**NC(=O)[C@H]1CCC[C@]2(/C=N/O)CC[C@@H](CCc3cnc[nH]3)C[C@@H]12, C17H26N4O2**

Rotational constants (GHz): 0.369, 0.243, 0.219

49
NC(=O)[C@H]1CCC[C@]2(/C=N/O)CC[C@@H](CCc3cnc[nH]3)C[C@@H]12
H -3.870 -0.917 -2.520
H -4.403 -0.371 -0.950
H 3.767 0.040 2.727
C 3.223 -0.058 -0.522
H 2.790 2.440 1.339
C 3.013 2.057 -0.723
H 1.295 -1.815 0.547
O -1.711 3.478 0.200
C -0.792 -2.319 0.637
H 0.585 0.746 0.359
C -2.695 -1.698 -0.865
C -1.462 0.068 0.422
H -3.386 1.489 -2.132
C 0.516 -1.908 1.307
N 0.408 -0.291 -1.819
H -0.246 -2.209 -2.058
H 1.717 -0.742 3.711
O 1.249 -0.586 -2.895
C -0.339 -1.271 -1.508
H 0.835 -2.690 2.000
H 1.955 0.075 -2.781
H -3.249 -2.078 -0.003
H 0.147 3.361 -1.401
H -0.360 1.414 1.683
H -0.014 1.660 -1.706
N -0.423 2.534 -1.399
C 3.075 0.411 0.752
H -1.562 -2.466 1.400
H -2.566 -2.546 -1.540
H 3.170 -1.353 1.862
H -0.408 -0.730 2.816
H 2.940 3.061 -1.106
H -2.146 -0.205 1.234
C -2.200 1.201 -0.364
C -1.311 -1.255 -0.355
C -1.419 2.504 -0.478
C -3.514 -0.579 -1.548
C -0.165 0.504 1.108
C 0.362 -0.581 2.048
H 3.334 -1.082 -0.836
C -2.734 0.721 -1.715
H 1.508 0.887 3.118
H -1.920 0.585 -2.424
C 1.633 -0.151 2.796
N 2.958 1.776 0.605
N 3.175 0.971 -1.440
H -3.060 1.490 0.241
C 2.973 -0.299 2.057
H -0.673 -3.274 0.119

**NC(=O)[C@H]1CCC[C@]2(/C=N\O)CC[C@@H](CCc3cnc[nH]3)C[C@@H]12, C17H26N4O2**

Rotational constants (GHz): 0.403, 0.207, 0.164

49
NC(=O)[C@H]1CCC[C@]2(/C=N\O)CC[C@@H](CCc3cnc[nH]3)C[C@@H]12
C -0.370 -0.501 1.799
C -1.808 3.058 1.720
H -1.302 -1.078 1.715
H 1.210 -2.102 -4.060
C 1.144 -1.445 -0.649
N -2.454 3.354 0.538
H -4.020 2.295 -0.445
H -1.698 1.608 4.278
C 0.633 1.569 -2.101
H 2.077 -0.835 -3.204
H 2.031 -2.974 -1.891
H 1.749 -3.030 0.697
C 2.434 -0.657 -0.530
H -0.809 2.741 -1.139
H -1.274 0.681 -2.005
H 0.657 0.993 0.653
N -3.252 1.475 1.378
H 1.716 -0.952 2.066
C 1.181 -1.456 -3.181
O 3.729 -2.478 -0.296
H -2.533 0.246 3.567
C -0.434 0.348 3.072
N 3.631 -1.072 -0.371
H 2.409 0.421 -0.610
H -1.024 3.688 2.102
C -0.217 0.345 0.534
H 0.644 3.535 -1.623
C 1.170 -2.309 -1.919
H -0.186 -0.281 3.930
H -0.941 -1.206 -3.335
H -3.798 0.636 1.463
C -0.078 -0.505 -0.722
O 1.752 1.566 -2.591
H 0.015 -2.899 0.438
H 0.271 -2.936 -1.909
C 0.786 -1.500 1.877
C -3.318 2.381 0.367
H -1.067 1.009 0.406
C -1.786 1.018 3.365
H -0.937 -1.190 -0.740
C 0.931 -2.322 0.600
H -0.024 0.055 -4.150
C -0.056 -0.566 -3.255
H 0.340 1.119 3.018
C -2.274 1.886 2.254
H 4.677 -2.598 -0.204
C -0.240 0.322 -2.019
N 0.074 2.708 -1.620
H 0.638 -2.167 2.730